Calculated conformers (isolated molecules, atoms numbered as in the SMILES, hydrogens last, machine-learned potential, ±0.1 kcal/mol)

CC(C)c1cccnc1B(O)O

conformer	shape	relative energy (kcal/mol)
1	C1-C2-C4-C5 -29°; N8-C9-B10-O11 2°; C9-B10-O11-H23 -1°; C9-B10-O12-H24 179°; hydrogen bond O11-H···N8 2.07 Å	0.00
2	C1-C2-C4-C5 116°; N8-C9-B10-O11 0°; C9-B10-O11-H23 0°; C9-B10-O12-H24 -180°; hydrogen bond O11-H···N8 2.00 Å	2.38
3	C1-C2-C4-C5 -25°; N8-C9-B10-O11 6°; C9-B10-O11-H23 -2°; C9-B10-O12-H24 2°; hydrogen bond O11-H···N8 2.05 Å	4.39

C#CC[C@@H]1CCC=C1F

conformer	shape	relative energy (kcal/mol)
1	C2-C3-C4-C5 -64°	0.00
2	C2-C3-C4-C5 53°	0.18
3	C2-C3-C4-C5 57°	0.26
4	C2-C3-C4-C5 -171°	1.60
5	C2-C3-C4-C5 179°	1.67

Cc1cc(Cc2ccccc2)cc(C(C)(C)C)c1

conformer	shape	relative energy (kcal/mol)
1	C3-C4-C5-C6 -155°; C4-C5-C6-C7 -106°; C12-C13-C14-C15 179°	0.00
2	C3-C4-C5-C6 114°; C4-C5-C6-C7 140°; C12-C13-C14-C15 119°	0.09
3	C3-C4-C5-C6 66°; C4-C5-C6-C7 47°; C12-C13-C14-C15 178°	0.15
4	C3-C4-C5-C6 112°; C4-C5-C6-C7 116°; C12-C13-C14-C15 60°	0.17
5	C3-C4-C5-C6 -43°; C4-C5-C6-C7 -63°; C12-C13-C14-C15 0°	0.29

COC(=S)CCF

conformer	shape	relative energy (kcal/mol)
1	C1-O2-C3-S4 1°; O2-C3-C5-C6 118°; C3-C5-C6-F7 -64°	0.00
2	C1-O2-C3-S4 1°; O2-C3-C5-C6 51°; C3-C5-C6-F7 61°	0.50
3	C1-O2-C3-S4 -178°; O2-C3-C5-C6 -99°; C3-C5-C6-F7 66°	8.04

S[C@@H]1CCC[C@H]1Cc1ccccc1

conformer	shape	relative energy (kcal/mol)
1	H14-S1-C2-C3 58°; C5-C6-C7-C8 61°; C6-C7-C8-C9 91°	0.00
2	H14-S1-C2-C3 57°; C5-C6-C7-C8 -65°; C6-C7-C8-C9 100°	0.09
3	H14-S1-C2-C3 -64°; C5-C6-C7-C8 60°; C6-C7-C8-C9 86°	0.25
4	H14-S1-C2-C3 -62°; C5-C6-C7-C8 63°; C6-C7-C8-C9 -94°	0.27

CCN(C=O)Cc1cccs1

conformer	shape	relative energy (kcal/mol)
1	C1-C2-N3-C4 118°; C2-N3-C4-O5 178°; C2-N3-C6-C7 -57°; N3-C6-C7-C8 116°	0.00
2	C1-C2-N3-C4 -118°; C2-N3-C4-O5 -171°; C2-N3-C6-C7 72°; N3-C6-C7-C8 -108°	0.10
3	C1-C2-N3-C4 -119°; C2-N3-C4-O5 -172°; C2-N3-C6-C7 77°; N3-C6-C7-C8 76°	0.18
4	C1-C2-N3-C4 81°; C2-N3-C4-O5 1°; C2-N3-C6-C7 63°; N3-C6-C7-C8 -107°	0.35
5	C1-C2-N3-C4 -85°; C2-N3-C4-O5 172°; C2-N3-C6-C7 -70°; N3-C6-C7-C8 113°	0.53